Molecules relaxed and distorted: calculated positions (Å); atoms in the order of the SMILES, hydrogens last

**C=C[C@H](O/C=C\OC(C)=O)C(N)=O**

1049.9 kJ/mol higher:
24
positions
C -1.388 1.317 -2.073
C -1.039 2.162 -1.158
C 0.040 1.899 -0.320
O 0.501 0.710 -0.526
C 1.571 0.242 0.148
C 2.164 -1.092 0.096
O 1.402 -2.106 -0.171
C 0.444 -2.255 0.439
C -0.157 -3.565 -0.224
O -0.237 -1.887 1.326
C -0.639 2.156 1.285
N -0.751 1.202 1.964
O -0.570 3.188 1.522
H -0.926 0.317 -2.172
H -2.345 1.517 -2.859
H -1.397 2.921 -1.181
H 0.722 2.685 -0.402
H 2.352 1.118 0.582
H 3.129 -1.251 0.738
H -0.731 -3.269 -1.194
H -1.006 -3.750 0.104
H 0.469 -4.361 -0.544
H -0.491 0.131 1.765
H -1.044 1.302 2.878

Relaxed:
24
positions
C -1.475 1.332 -2.127
C -1.055 2.183 -1.195
C 0.051 1.896 -0.226
O 0.498 0.560 -0.399
C 1.712 0.292 0.135
C 2.173 -0.950 0.241
O 1.474 -2.059 -0.216
C 0.287 -2.355 0.367
C -0.347 -3.530 -0.306
O -0.184 -1.741 1.287
C -0.445 2.190 1.195
N -0.623 1.120 1.988
O -0.655 3.345 1.519
H -1.023 0.360 -2.246
H -2.284 1.604 -2.789
H -1.509 3.156 -1.069
H 0.878 2.590 -0.402
H 2.311 1.127 0.475
H 3.155 -1.166 0.626
H -0.782 -3.195 -1.247
H -1.130 -3.929 0.328
H 0.396 -4.289 -0.533
H -0.450 0.175 1.678
H -0.969 1.283 2.916

**O=S(=O)(O)O/C=C\F**

77.0 kJ/mol higher:
11
positions
O -2.570 0.922 0.055
S -1.587 -0.089 0.056
O -1.735 -1.324 -0.609
O -1.184 -0.604 1.428
O -0.271 0.628 -0.456
C 0.825 -0.180 -0.720
C 2.039 0.222 -0.373
F 2.248 1.361 0.282
H -1.312 0.342 2.085
H 0.641 -1.101 -1.247
H 2.931 -0.334 -0.608

Relaxed:
11
positions
O -2.570 0.922 0.055
S -1.587 -0.089 0.056
O -1.735 -1.324 -0.609
O -1.205 -0.447 1.537
O -0.271 0.628 -0.456
C 0.825 -0.180 -0.720
C 2.039 0.222 -0.373
F 2.248 1.361 0.282
H -1.312 0.342 2.085
H 0.641 -1.101 -1.247
H 2.931 -0.334 -0.608

**CCC(=O)/C=C(\O)F**

45.0 kJ/mol higher:
15
positions
C -2.242 0.568 -0.531
C -0.792 0.420 -0.952
C 0.072 -0.084 0.243
O -0.353 -0.304 1.282
C 1.508 -0.237 -0.141
C 2.306 -0.675 0.865
O 1.924 -0.952 2.069
F 3.593 -0.860 0.683
H -2.844 0.913 -1.369
H -2.339 1.282 0.283
H -2.643 -0.381 -0.183
H -0.689 -0.280 -1.784
H -0.384 1.368 -1.311
H 1.920 -0.033 -1.113
H 0.925 -0.763 2.050

Relaxed:
15
positions
C -2.242 0.568 -0.531
C -0.792 0.420 -0.952
C 0.109 -0.064 0.154
O -0.353 -0.304 1.282
C 1.508 -0.237 -0.141
C 2.306 -0.675 0.865
O 1.924 -0.952 2.069
F 3.593 -0.860 0.683
H -2.844 0.913 -1.369
H -2.339 1.282 0.283
H -2.643 -0.381 -0.183
H -0.689 -0.280 -1.784
H -0.384 1.368 -1.311
H 1.920 -0.033 -1.113
H 0.925 -0.763 2.050

**OC[C@H](Br)Cc1ccco1**

25.5 kJ/mol higher:
19
positions
O 0.887 -0.393 2.520
C 1.514 -0.109 1.302
C 1.026 1.171 0.669
Br 1.424 2.679 1.814
C -0.470 1.129 0.347
C -0.820 0.053 -0.616
C -1.421 -1.125 -0.532
C -1.424 -1.727 -1.836
C -0.794 -0.782 -2.590
O -0.415 0.332 -1.922
H 1.054 0.338 3.139
H 2.603 -0.075 1.462
H 1.349 -0.949 0.636
H 1.581 1.353 -0.259
H -1.000 0.929 1.309
H -0.755 2.108 0.016
H -1.825 -1.578 0.383
H -1.820 -2.620 -2.153
H -0.544 -0.780 -3.646

Relaxed:
19
positions
O 0.865 -0.395 2.524
C 1.534 -0.105 1.317
C 1.020 1.155 0.647
Br 1.419 2.679 1.818
C -0.478 1.136 0.364
C -0.822 0.078 -0.619
C -1.431 -1.130 -0.517
C -1.426 -1.699 -1.833
C -0.808 -0.795 -2.629
O -0.429 0.297 -1.909
H 1.045 0.328 3.132
H 2.613 -0.026 1.464
H 1.337 -0.946 0.652
H 1.586 1.352 -0.261
H -1.013 0.941 1.292
H -0.787 2.110 -0.011
H -1.827 -1.560 0.386
H -1.826 -2.649 -2.140
H -0.575 -0.770 -3.676